## Electron affinities of radicals, calculated (isolated molecules, 298.15 K, machine-learned potential, ±0.02 eV)

radical	anion	electron affinity (eV)
[CH2]S(=O)(=O)CC=NCC#N	[CH2-]S(=O)(=O)CC=NCC#N	2.767
CS(=O)(=O)[CH]C=NCC#N	CS(=O)(=O)[CH-]C=NCC#N	3.215
CS(=O)(=O)CC=N[CH]C#N	CS(=O)(=O)CC=N[CH-]C#N	2.515
[CH2]S(=O)(=O)CC=NCCN	[CH2-]S(=O)(=O)CC=NCCN	2.443
CS(=O)(=O)[CH]C=NCCN	CS(=O)(=O)[CH-]C=NCCN	2.686
CS(=O)(=O)CC=NCC[NH]	CS(=O)(=O)CC=NCC[NH-]	1.749
[CH2]S(=O)(=O)CC=NCCO	[CH2-]S(=O)(=O)CC=NCCO	2.683
CS(=O)(=O)[CH]C=NCCO	CS(=O)(=O)[CH-]C=NCCO	2.972
CS(=O)(=O)CC=NCC[O]	CS(=O)(=O)CC=NCC[O-]	2.808
[CH2]S(=O)(=O)CC=NCCc1ccccc1	[CH2-]S(=O)(=O)CC=NCCc1ccccc1	2.439
CS(=O)(=O)[CH]C=NCCc1ccccc1	CS(=O)(=O)[CH-]C=NCCc1ccccc1	2.693